Isomers, calculated (isolated molecules, 298.15 K)

C7H11NO4 (±0.9 kJ/mol)

isomer: enthalpy above the lowest of these (kJ/mol)
CC(=O)NCO/C=C\CC(=O)O: 0
CC(=O)NCO/C=C/CC(=O)O: 2

C17H33N3OS (±4 kJ/mol)

CC(C)(C)NN[C@@]12CCCCCC[C@H]1CCN(C=O)C[C@H]2S: 0
CN[C@@]1(C)CSCC[C@@H](CN)[C@]1(CO)CC[C@@H]1CN[C@H]2C[C@@H]12: 116

C12H18S (±1 kJ/mol)

C=C[C@@H](S/C=C\C#CC)C(C)(C)C: 0
C=C[C@@H](S/C=C/C#CC)C(C)(C)C: 4

C17H17F4NO2 (±1.4 kJ/mol)

C=C[C@@]1(C#Cn2cc(F)cc2C(C)=O)CCC[C@@H](OC(F)(F)F)C1: 0
C=C[C@@]1(C#Cn2cc(F)cc2C(C)=O)CCC[C@H](OC(F)(F)F)C1: 13

C8H16N2O (±0.9 kJ/mol)

C[C@@H](C(N)=O)[C@@H]1CCCCN1: 0
C[C@@H](C(N)=O)[C@H]1CCCCN1: 1

C9H9FOS (±0.9 kJ/mol)

O/C(=C\c1ccc(F)cc1)CS: 0
O/C(=C/c1ccc(F)cc1)CS: 10